Bond lengths and angles (computed, gas phase, atoms numbered as in the SMILES, hydrogens last)

C#CC/C=N/OC(=O)CC#N:

| bond | length (Å) |
| --- | --- |
| C1#C2 | 1.204 |
| C2-C3 | 1.463 |
| C3-C4 | 1.497 |
| C4=N5 | 1.270 |
| N5-O6 | 1.420 |
| O6-C7 | 1.360 |
| C7=O8 | 1.193 |
| C7-C9 | 1.521 |
| C9-C10 | 1.461 |
| C10#N11 | 1.155 |

| angle | value (degrees) |
| --- | --- |
| C1-C2-C3 | 178.5 |
| C2-C3-C4 | 111.1 |
| C3-C4-N5 | 118.2 |
| C4-N5-O6 | 109.3 |
| N5-O6-C7 | 113.2 |
| O6-C7-O8 | 118.8 |
| O6-C7-C9 | 117.8 |
| O8-C7-C9 | 123.4 |
| C7-C9-C10 | 112.6 |
| C9-C10-N11 | 178.8 |

C#CC/C=N\OC(=O)COc1ccccc1:

| bond | length (Å) |
| --- | --- |
| C1#C2 | 1.204 |
| C2-C3 | 1.459 |
| C3-C4 | 1.504 |
| C4=N5 | 1.275 |
| N5-O6 | 1.425 |
| O6-C7 | 1.353 |
| C7=O8 | 1.194 |
| C7-C9 | 1.522 |
| C9-O10 | 1.405 |
| O10-C11 | 1.367 |
| C11:C12 | 1.394 |
| C12:C13 | 1.386 |
| C13:C14 | 1.394 |
| C14:C15 | 1.387 |
| C15:C16 | 1.395 |
| C16:C11 | 1.391 |

| angle | value (degrees) |
| --- | --- |
| C1-C2-C3 | 178.8 |
| C2-C3-C4 | 112.1 |
| C3-C4-N5 | 126.2 |
| C4-N5-O6 | 107.9 |
| N5-O6-C7 | 113.0 |
| O6-C7-O8 | 126.7 |
| O6-C7-C9 | 110.3 |
| O8-C7-C9 | 123.0 |
| C7-C9-O10 | 115.4 |
| C9-O10-C11 | 117.5 |
| O10-C11-C12 | 115.3 |
| O10-C11-C16 | 124.4 |
| C12-C11-C16 | 120.3 |
| C11-C12-C13 | 119.9 |

C#CC/C=N\OC(=O)Cc1ccccc1:

| bond | length (Å) |
| --- | --- |
| C1#C2 | 1.204 |
| C2-C3 | 1.459 |
| C3-C4 | 1.502 |
| C4=N5 | 1.274 |
| N5-O6 | 1.413 |
| O6-C7 | 1.373 |
| C7=O8 | 1.197 |
| C7-C9 | 1.507 |
| C9-C10 | 1.512 |
| C10:C11 | 1.395 |
| C11:C12 | 1.390 |
| C12:C13 | 1.391 |
| C13:C14 | 1.390 |
| C14:C15 | 1.391 |
| C15:C10 | 1.392 |

| angle | value (degrees) |
| --- | --- |
| C1-C2-C3 | 178.7 |
| C2-C3-C4 | 112.2 |
| C3-C4-N5 | 125.4 |
| C4-N5-O6 | 109.1 |
| N5-O6-C7 | 114.2 |
| O6-C7-O8 | 116.7 |
| O6-C7-C9 | 118.4 |
| O8-C7-C9 | 124.9 |
| C7-C9-C10 | 110.9 |
| C9-C10-C11 | 120.1 |
| C9-C10-C15 | 120.7 |
| C11-C10-C15 | 119.2 |
| C10-C11-C12 | 120.4 |
| C11-C12-C13 | 120.2 |

C#CC/C=N/OC(=O)Cc1ccncc1:

| bond | length (Å) |
| --- | --- |
| C1#C2 | 1.204 |
| C2-C3 | 1.463 |
| C3-C4 | 1.497 |
| C4=N5 | 1.271 |
| N5-O6 | 1.414 |
| O6-C7 | 1.369 |
| C7=O8 | 1.197 |
| C7-C9 | 1.509 |
| C9-C10 | 1.509 |
| C10:C11 | 1.391 |
| C11:C12 | 1.390 |
| C12:N13 | 1.335 |
| N13:C14 | 1.335 |
| C14:C15 | 1.389 |
| C15:C10 | 1.390 |

| angle | value (degrees) |
| --- | --- |
| C1-C2-C3 | 178.7 |
| C2-C3-C4 | 111.3 |
| C3-C4-N5 | 118.2 |
| C4-N5-O6 | 109.2 |
| N5-O6-C7 | 113.7 |
| O6-C7-O8 | 117.2 |
| O6-C7-C9 | 118.1 |
| O8-C7-C9 | 124.6 |
| C7-C9-C10 | 111.3 |
| C9-C10-C11 | 121.0 |
| C9-C10-C15 | 121.5 |
| C11-C10-C15 | 117.5 |
| C10-C11-C12 | 119.0 |
| C11-C12-N13 | 123.9 |

C#CCCC(=O)O/N=C\C(=C)C:

| bond | length (Å) |
| --- | --- |
| C1#C2 | 1.205 |
| C2-C3 | 1.461 |
| C3-C4 | 1.525 |
| C4-C5 | 1.507 |
| C5=O6 | 1.193 |
| C5-O7 | 1.369 |
| O7-N8 | 1.414 |
| N8=C9 | 1.281 |
| C9-C10 | 1.469 |
| C10=C11 | 1.342 |
| C10-C12 | 1.501 |

| angle | value (degrees) |
| --- | --- |
| C1-C2-C3 | 178.6 |
| C2-C3-C4 | 111.4 |
| C3-C4-C5 | 111.2 |
| C4-C5-O6 | 126.1 |
| C4-C5-O7 | 108.4 |
| O6-C5-O7 | 125.4 |
| C5-O7-N8 | 112.1 |
| O7-N8-C9 | 111.6 |
| N8-C9-C10 | 133.6 |
| C9-C10-C11 | 115.5 |
| C9-C10-C12 | 123.3 |
| C11-C10-C12 | 121.2 |